**Reaction energies (calculated, gas phase, 298.15 K, ±2 kJ/mol)**

reaction: type; ΔH (kJ/mol)
CS(=O)CO[SiH3] + ClCl ⇌ O=S(CCl)CO[SiH3] + Cl: chlorination of a saturated carbon; -105.7
CSCO[SiH2]Cc1ccccc1 + C ⇌ C[SiH2]OCSC + Cc1ccccc1: exchange of groups with methane; 8.5
CSCO[SiH2]N + ClCl ⇌ N[SiH2]OCSCCl + Cl: chlorination of a saturated carbon; -109.3
CSCO[SiH2]c1ccc([N+](=O)[O-])cc1 + OO ⇌ CS(=O)CO[SiH2]c1ccc([N+](=O)[O-])cc1 + O: oxidation of the sulfur atom with hydrogen peroxide; -215.2
CS[SiH2]OCCF + C ⇌ CCF + CO[SiH2]SC: exchange of groups with methane; 20.5
C[SiH2]OCC(C)=O + C#N ⇌ C[SiH2]OCC(C)(O)C#N: addition of hydrogen cyanide to the carbonyl group; -55.2